Calculated reaction enthalpies from bond strengths (gas phase, 298.15 K, bond dissociation enthalpies in kJ/mol, ±2 kJ/mol)

O=C(O)N1CCN(Cl)CC1 + N -> NN1CCN(C(=O)O)CC1 + Cl; broken N-Cl in O=C(O)N1CCN(Cl)CC1 246.0, N-H in N 448.6; formed N-N in NN1CCN(C(=O)O)CC1 269.8, Cl-H in Cl 431.1; ΔH 694.6 - 700.9 = -6.3 kJ/mol

O=C(O)N1CCN(c2ccccc2)CC1 + [H][H] -> c1ccc(N2CCNCC2)cc1 + O=CO; broken N-C in O=C(O)N1CCN(c2ccccc2)CC1 393.0, H-H in [H][H] 435.4; formed N-H in c1ccc(N2CCNCC2)cc1 399.7, C-H in O=CO 411.6; ΔH 828.4 - 811.3 = 17.1 kJ/mol

O=CN1CCN(C(=O)O)CC1 + Cl -> O=C(O)N1CCN(Cl)CC1 + C=O; broken N-C in O=CN1CCN(C(=O)O)CC1 393.9, Cl-H in Cl 431.1; formed N-Cl in O=C(O)N1CCN(Cl)CC1 246.0, C-H in C=O 368.5; ΔH 825.0 - 614.5 = 210.5 kJ/mol